Calculated conformers (gas phase, atoms numbered as in the SMILES, hydrogens last, from a machine-learned potential, ±0.004 eV)

CC(=O)Nc1c(F)cc2ccnc(B(O)O)c2c1[Si](C)(C)C:

conformer: shape | relative energy (eV)
- 1: C1-C2-N4-C5 169°; C2-N4-C5-C6 -118°; N12-C13-B14-O15 152°; C13-B14-O15-H30 -2°; C13-B14-O16-H31 3°; hydrogen bond O16-H···N12 2.26 Å | 0.000
- 2: C1-C2-N4-C5 179°; C2-N4-C5-C6 55°; N12-C13-B14-O15 -23°; C13-B14-O15-H30 3°; C13-B14-O16-H31 0°; hydrogen bond O15-H···N12 2.27 Å | 0.109
- 3: C1-C2-N4-C5 0°; C2-N4-C5-C6 -57°; N12-C13-B14-O15 -139°; C13-B14-O15-H30 -2°; C13-B14-O16-H31 -172° | 0.281
- 4: C1-C2-N4-C5 -8°; C2-N4-C5-C6 -102°; N12-C13-B14-O15 143°; C13-B14-O15-H30 -176°; C13-B14-O16-H31 173° | 0.380

CC(=O)Nc1c(N)ccc(C(F)(F)F)c1[C@H](O)c1nnon1:

- 1: C1-C2-N4-C5 -172°; C2-N4-C5-C6 -56°; C5-C6-N7-H27 173°; C9-C10-C11-F12 118°; C10-C15-C16-O17 -118°; hydrogen bond N4-H···O17 2.05 Å; hydrogen bond N7-H···O3 1.91 Å | 0.000
- 2: C1-C2-N4-C5 174°; C2-N4-C5-C6 62°; C5-C6-N7-H27 -45°; C9-C10-C11-F12 -112°; C10-C15-C16-O17 -136°; hydrogen bond N4-H···N19 2.03 Å; hydrogen bond N7-H···O3 1.97 Å | 0.078
- 3: C1-C2-N4-C5 16°; C2-N4-C5-C6 -80°; C5-C6-N7-H27 -24°; C9-C10-C11-F12 -119°; C10-C15-C16-O17 -118°; hydrogen bond N4-H···O17 2.22 Å | 0.149
- 4: C1-C2-N4-C5 15°; C2-N4-C5-C6 -81°; C5-C6-N7-H27 11°; C9-C10-C11-F12 122°; C10-C15-C16-O17 -119°; hydrogen bond N4-H···O17 2.26 Å | 0.211
- 5: C1-C2-N4-C5 5°; C2-N4-C5-C6 -84°; C5-C6-N7-H27 -160°; C9-C10-C11-F12 -22°; C10-C15-C16-O17 38° | 0.258

CC(=O)Nc1c(NC(=O)Nc2ccccc2)cccc1OCCO:

- 1: C1-C2-N4-C5 172°; C2-N4-C5-C6 48°; C5-C6-N7-C8 156°; C6-N7-C8-O9 -9°; N7-C8-N10-C11 175°; hydrogen bond N7-H···O3 1.74 Å | 0.000
- 2: C1-C2-N4-C5 170°; C2-N4-C5-C6 50°; C5-C6-N7-C8 153°; C6-N7-C8-O9 -9°; N7-C8-N10-C11 177°; hydrogen bond N7-H···O3 1.76 Å | 0.013
- 3: C1-C2-N4-C5 170°; C2-N4-C5-C6 50°; C5-C6-N7-C8 154°; C6-N7-C8-O9 -9°; N7-C8-N10-C11 174°; hydrogen bond N7-H···O3 1.75 Å | 0.060
- 4: C1-C2-N4-C5 -170°; C2-N4-C5-C6 -50°; C5-C6-N7-C8 -157°; C6-N7-C8-O9 10°; N7-C8-N10-C11 -178°; hydrogen bond N7-H···O3 1.74 Å | 0.064
- 5: C1-C2-N4-C5 -167°; C2-N4-C5-C6 -47°; C5-C6-N7-C8 -153°; C6-N7-C8-O9 7°; N7-C8-N10-C11 -178°; hydrogen bond N7-H···O3 1.74 Å | 0.116

CC(=O)Nc1c(NC(=O)c2nn(C(C)=O)cc2S)cnn1C(N)=O:

- 1: C1-C2-N4-C5 -177°; C2-N4-C5-C6 -20°; C5-C6-N7-C8 -169°; C6-N7-C8-O9 2°; N7-C8-C10-N11 0°; hydrogen bond N4-H···O24 1.86 Å; hydrogen bond N7-H···O3 1.85 Å | 0.000
- 2: C1-C2-N4-C5 178°; C2-N4-C5-C6 4°; C5-C6-N7-C8 178°; C6-N7-C8-O9 0°; N7-C8-C10-N11 1°; hydrogen bond N4-H···O24 1.83 Å; hydrogen bond N7-H···O3 1.83 Å | 0.002
- 3: C1-C2-N4-C5 -172°; C2-N4-C5-C6 -32°; C5-C6-N7-C8 -163°; C6-N7-C8-O9 -1°; N7-C8-C10-N11 -6°; hydrogen bond N4-H···O24 1.91 Å; hydrogen bond N7-H···O3 1.88 Å | 0.190
- 4: C1-C2-N4-C5 -176°; C2-N4-C5-C6 -27°; C5-C6-N7-C8 -170°; C6-N7-C8-O9 0°; N7-C8-C10-N11 139°; hydrogen bond N4-H···O24 1.89 Å; hydrogen bond N7-H···O3 1.84 Å | 0.209
- 5: C1-C2-N4-C5 -177°; C2-N4-C5-C6 -29°; C5-C6-N7-C8 -173°; C6-N7-C8-O9 1°; N7-C8-C10-N11 141°; hydrogen bond N4-H···O24 1.90 Å; hydrogen bond N7-H···O3 1.83 Å | 0.249